Relaxed molecules: calculated positions (Å); atoms in no particular order

atom x y z
H1 2.262 0.083 -0.963
Br2 -3.675 0.290 0.626
H3 -0.982 -0.896 0.933
H4 -1.860 1.871 -0.093
C5 1.387 -1.686 -0.308
H6 0.714 -0.303 -1.710
C7 -0.853 0.105 0.537
C8 1.261 -0.302 -0.768
H9 0.528 1.600 -0.101
H10 1.119 0.565 1.193
C11 0.543 0.575 0.266
N12 1.470 -2.769 0.087
C13 -1.915 0.867 0.298

Bonds of each atom but hydrogen, with their lengths:
Br2: C13 1.881
C5: C8 1.464, N12 1.156
C7: H3 1.084, C11 1.498, C13 1.329
C8: H1 1.090, C5 1.464, H6 1.089, C11 1.534
C11: C7 1.498, C8 1.534, H9 1.089, H10 1.091
N12: C5 1.156
C13: Br2 1.881, H4 1.079, C7 1.329

Double bond: C7=C13
Triple bond: C5#N12

SMILES: N#CCC/C=C/Br

Atoms in the order of the SMILES: N12, C5, C8, C11, C7, C13, Br2


atom x y z
C1 -1.603 -1.567 1.050
H2 2.001 -2.411 -0.771
O3 2.006 1.029 1.235
O4 3.498 1.443 -0.705
H5 -0.187 -1.419 -1.456
H6 -3.725 -0.800 0.831
H7 -0.125 0.017 1.254
H8 1.176 2.534 -1.815
C9 -0.654 -0.500 0.455
H10 -1.825 -2.337 0.310
S11 2.190 1.180 -0.181
C12 1.121 2.471 -0.732
C13 1.631 -1.550 -0.238
H14 -1.310 -2.042 1.983
H15 1.863 -0.248 -2.036
H16 1.495 3.386 -0.281
C17 -1.912 0.299 0.029
C18 -2.713 -0.495 1.085
H19 -1.892 1.383 0.115
H20 -2.726 0.027 2.039
C21 1.578 -0.248 -0.994
C22 0.302 -0.964 -0.603
H23 0.109 2.261 -0.399
H24 -2.216 0.026 -0.983
H25 1.919 -1.473 0.800

Bonds of each atom but hydrogen, with their lengths:
C1: C9 1.547, H10 1.091, H14 1.087, C18 1.544
O3: S11 1.436
O4: S11 1.433
C9: C1 1.547, H7 1.089, C17 1.550, C22 1.500
S11: O3 1.436, O4 1.433, C12 1.764, C21 1.753
C12: H8 1.086, S11 1.764, H16 1.087, H23 1.086
C13: H2 1.078, C21 1.507, C22 1.498, H25 1.080
C17: C9 1.550, C18 1.545, H19 1.088, H24 1.091
C18: C1 1.544, H6 1.087, C17 1.545, H20 1.088
C21: S11 1.753, C13 1.507, H15 1.080, C22 1.515
C22: H5 1.083, C9 1.500, C13 1.498, C21 1.515

Double bonds: O3=S11, O4=S11

SMILES: CS(=O)(=O)[C@H]1C[C@H]1C1CCC1

Atoms in the order of the SMILES: C12, S11, O3, O4, C21, C13, C22, C9, C17, C18, C1